Computed bonds broken and formed (isolated molecules, 298.15 K, bond dissociation enthalpies in kcal/mol, ±0.5 kcal/mol):

CC(=O)CC=CC=CN + O -> CC(=O)CC=CO + C=CN
Broken: C-C in CC(=O)CC=CC=CN 118.8, O-H in O 118.6
Formed: C-O in CC(=O)CC=CO 112.6, C-H in C=CN 112.8
ΔH = 237.4 - 225.4 = 12.0 kcal/mol